# Vibrations, calculated (isolated molecules, harmonic)

## C=C[C@H](C[C@@H](C=C)C(=O)OC)Oc1ccccc1, C15H18O3

Frequencies (harmonic, cm-1): 24, 40, 47, 59, 66, 88, 98, 120, 145, 163, 172, 200, 219, 242, 289, 316, 340, 349, 380, 408, 420, 460, 501, 517, 594, 610, 622, 634, 666, 702, 724, 763, 774, 816, 834, 859, 904, 921, 937, 941, 950, 977, 984, 996, 1012, 1016, 1020, 1026, 1030, 1048, 1050, 1104, 1122, 1154, 1171, 1181, 1185, 1194, 1217, 1235, 1249, 1262, 1271, 1310, 1319, 1326, 1334, 1358, 1370, 1395, 1398, 1449, 1466, 1476, 1482, 1490, 1496, 1507, 1532, 1637, 1649, 1695, 1696, 1793, 3015, 3044, 3060, 3061, 3116, 3140, 3143, 3149, 3160, 3168, 3175, 3183, 3191, 3206, 3214, 3217, 3235, 3250
Zero-point energy: 785.5 kJ/mol
Entropy at 298.15 K (vibrations below 60 cm^-1 counted as 60): 575.7 J/(mol K)
Rotational constants (GHz): 0.518, 0.321, 0.292

## CC(=O)/C=C/[C@H](O)C(F)(F)F, C6H7F3O2

Frequencies (harmonic, cm-1): 34, 60, 79, 120, 139, 151, 221, 262, 273, 313, 336, 404, 445, 524, 557, 584, 596, 671, 716, 818, 896, 910, 963, 999, 1016, 1047, 1168, 1176, 1201, 1215, 1243, 1302, 1321, 1344, 1393, 1404, 1432, 1473, 1483, 1700, 1764, 3013, 3042, 3110, 3168, 3184, 3202, 3840
Zero-point energy: 336.8 kJ/mol
Entropy at 298.15 K (vibrations below 60 cm^-1 counted as 60): 446.9 J/(mol K)
Rotational constants (GHz): 2.330, 0.521, 0.474

## CC(=O)/C=C\[C@H](O)C(F)(F)F, C6H7F3O2

Frequencies (harmonic, cm-1): 39, 72, 87, 125, 144, 198, 234, 254, 304, 352, 420, 454, 481, 552, 580, 588, 621, 668, 729, 763, 839, 903, 988, 1004, 1037, 1055, 1142, 1157, 1221, 1230, 1246, 1287, 1315, 1349, 1397, 1443, 1473, 1483, 1490, 1669, 1739, 3044, 3045, 3114, 3170, 3172, 3190, 3733
Zero-point energy: 338.5 kJ/mol
Entropy at 298.15 K (vibrations below 60 cm^-1 counted as 60): 436.0 J/(mol K)
Rotational constants (GHz): 2.489, 0.570, 0.530

## C[Si](C)(C)[C@]1(N)CNC[C@H]([C@H](O)F)C1, C9H21FN2OSi

Frequencies (harmonic, cm-1): 39, 60, 77, 110, 117, 150, 156, 166, 177, 182, 197, 201, 212, 261, 273, 295, 304, 342, 351, 363, 373, 434, 442, 466, 510, 549, 613, 634, 679, 696, 701, 734, 760, 764, 816, 846, 861, 862, 879, 900, 917, 949, 970, 984, 1028, 1048, 1093, 1122, 1133, 1163, 1165, 1181, 1213, 1249, 1280, 1283, 1287, 1291, 1296, 1319, 1329, 1340, 1368, 1382, 1393, 1426, 1459, 1462, 1464, 1469, 1473, 1479, 1482, 1485, 1490, 1493, 1512, 1638, 2915, 2936, 3001, 3024, 3026, 3029, 3029, 3061, 3076, 3090, 3104, 3106, 3109, 3109, 3110, 3115, 3122, 3473, 3549, 3567, 3841
Zero-point energy: 795.9 kJ/mol
Entropy at 298.15 K (vibrations below 60 cm^-1 counted as 60): 550.7 J/(mol K)
Rotational constants (GHz): 1.020, 0.349, 0.309

## C[Si](C)(C)[C@]1(N)CNC[C@H]([C@@H](O)F)C1, C9H21FN2OSi

Frequencies (harmonic, cm-1): 39, 60, 78, 109, 117, 153, 156, 169, 178, 183, 199, 200, 214, 264, 273, 298, 303, 343, 352, 364, 375, 428, 441, 470, 511, 546, 615, 634, 679, 696, 702, 734, 760, 764, 816, 846, 861, 863, 879, 900, 915, 949, 973, 977, 1028, 1053, 1096, 1123, 1133, 1156, 1165, 1182, 1212, 1249, 1280, 1283, 1286, 1291, 1296, 1319, 1325, 1340, 1366, 1387, 1392, 1425, 1459, 1462, 1464, 1469, 1473, 1479, 1481, 1484, 1489, 1494, 1512, 1638, 2909, 2936, 3003, 3023, 3026, 3027, 3030, 3061, 3075, 3089, 3103, 3105, 3107, 3109, 3110, 3115, 3120, 3473, 3546, 3568, 3840
Zero-point energy: 795.8 kJ/mol
Entropy at 298.15 K (vibrations below 60 cm^-1 counted as 60): 550.0 J/(mol K)
Rotational constants (GHz): 1.002, 0.356, 0.312

## CC(=O)ONCc1ccc(C)cc1, C10H13NO2

Frequencies (harmonic, cm-1): 22, 33, 40, 54, 77, 95, 135, 191, 288, 320, 350, 386, 413, 414, 448, 488, 580, 615, 650, 657, 724, 752, 828, 835, 853, 856, 944, 949, 969, 984, 1010, 1018, 1041, 1047, 1065, 1069, 1124, 1147, 1202, 1231, 1246, 1271, 1302, 1329, 1349, 1368, 1405, 1418, 1444, 1476, 1482, 1488, 1497, 1502, 1512, 1556, 1624, 1665, 1798, 3039, 3059, 3064, 3106, 3113, 3128, 3144, 3164, 3165, 3181, 3181, 3184, 3408
Zero-point energy: 565.7 kJ/mol
Entropy at 298.15 K (vibrations below 60 cm^-1 counted as 60): 484.1 J/(mol K)
Rotational constants (GHz): 1.273, 0.565, 0.489